Calculated reaction enthalpies from bond strengths (gas phase, 298.15 K, bond dissociation enthalpies in kJ/mol, machine-learned potential, ±2 kJ/mol)

CCCN(C)C(=O)CC(C)(C)C + Br → CBr + CCCN(C)C(=O)CC(C)C: ΔH 26.1 kJ/mol
  broken: C-C in CCCN(C)C(=O)CC(C)(C)C 360.1, Br-H in Br 364.7
  formed: C-Br in CBr 293.5, C-H in CCCN(C)C(=O)CC(C)C 405.2

CCCN(C)C(=O)CC(C)C + [H][H] → CNC(=O)CC(C)C + CCC: ΔH -62.3 kJ/mol
  broken: N-C in CCCN(C)C(=O)CC(C)C 375.9, H-H in [H][H] 435.4
  formed: N-H in CNC(=O)CC(C)C 449.5, C-H in CCC 424.1

CCCN(C)C(=O)CC(N)=O + [H][H] → CCCN(C)C(C)=O + NC=O: ΔH -8.9 kJ/mol
  broken: C-C in CCCN(C)C(=O)CC(N)=O 362.0, H-H in [H][H] 435.4
  formed: C-H in CCCN(C)C(C)=O 413.7, C-H in NC=O 392.6